Geometry, computed (gas phase, Å, at the energy minimum):

25
C7H11NO5S
O 0.373 -3.743 -1.307
O -0.412 -2.050 0.332
H -2.891 0.745 2.038
C -2.545 0.258 1.127
C 0.792 2.266 0.732
O -1.381 1.238 -0.706
H -1.283 -1.675 -2.355
O 3.104 1.621 0.502
H -3.364 0.139 0.426
H 2.742 -2.686 -0.848
H -2.154 -0.724 1.394
C 1.948 1.361 0.408
C 2.023 -1.902 -0.648
H 0.357 -1.594 -3.059
S 0.309 -2.385 -0.859
N 2.487 -0.778 -0.273
C -0.250 -1.376 -2.185
C -1.433 1.040 0.490
H 0.441 2.690 -0.211
H -0.056 0.779 2.091
H -0.205 -0.331 -1.892
H 1.205 3.070 1.334
H -0.888 2.310 2.075
O 1.462 0.139 -0.040
C -0.379 1.587 1.433
SMILES: CC(=O)CCC(=O)O/N=C\S(C)(=O)=O

9
C2HClF4O
H 0.251 -1.425 -0.087
C 0.093 -0.700 -0.880
F 0.764 0.154 1.679
Cl 1.311 -0.923 -2.116
F -1.317 0.323 1.202
F -1.124 -0.892 -1.417
C -0.109 0.784 0.894
O 0.187 0.610 -0.420
F -0.057 2.071 1.145
SMILES: F[C@@H](Cl)OC(F)(F)F